## Enthalpies of isomers, calculated (isolated molecules, 298.15 K, ±0.2 kcal/mol)

### C12H15BN2O5

isomer: enthalpy above the lowest of these (kcal/mol)
- CC(=O)[C@@H]1NC[C@](NC(=O)c2ccccc2)(B(O)O)O1: 3.1
- CC(=O)[C@@H]1NC[C@@](NC(=O)c2ccccc2)(B(O)O)O1: 0.0

### C10H20

- C/C(=C\C(C)C)C(C)(C)C: 0.0
- C/C(=C/C(C)C)C(C)(C)C: 3.4